**Conformers (calculated, isolated molecules, atoms numbered as in the SMILES, hydrogens last, machine-learned potential, ±0.004 eV)**

**Clc1ccc([C@H]2CC[C@H]2C2CC2)cc1**

conformer: shape, energy above the lowest (eV)
- 1: C4-C5-C6-C7 -16°; C8-C9-C10-C11 -96°, 0.000
- 2: C4-C5-C6-C7 15°; C8-C9-C10-C11 -159°, 0.004
- 3: C4-C5-C6-C7 -13°; C8-C9-C10-C11 -41°, 0.039
- 4: C4-C5-C6-C7 -179°; C8-C9-C10-C11 80°, 0.139
- 5: C4-C5-C6-C7 -25°; C8-C9-C10-C11 77°, 0.148

**Clc1ccc([C@H]2CC[C@@H]2C2CCC2)cc1**

- 1: C4-C5-C6-C7 -50°; C8-C9-C10-C11 -178°, 0.000
- 2: C4-C5-C6-C7 -46°; C8-C9-C10-C11 78°, 0.000
- 3: C4-C5-C6-C7 132°; C8-C9-C10-C11 54°, 0.017
- 4: C4-C5-C6-C7 -56°; C8-C9-C10-C11 -66°, 0.034
- 5: C4-C5-C6-C7 -100°; C8-C9-C10-C11 71°, 0.041

**FC(F)(F)[C@H]1CC[C@H]1C1CC1**

- 1: F1-C2-C5-C6 -170°; C7-C8-C9-C10 -93°, 0.000
- 2: F1-C2-C5-C6 73°; C7-C8-C9-C10 -43°, 0.041
- 3: F1-C2-C5-C6 74°; C7-C8-C9-C10 -51°, 0.048
- 4: F1-C2-C5-C6 -173°; C7-C8-C9-C10 79°, 0.197
- 5: F1-C2-C5-C6 -170°; C7-C8-C9-C10 69°, 0.241